## Calculated isomers of C18H33N3S3 (gas phase, 298.15 K, machine-learned potential, ±1.4 kJ/mol)

isomer	enthalpy above the lowest of these (kJ/mol)
CC(C)[C@@H](N)[C@@H]1CS[C@@](S)(/C=N/[C@H]2CNC[C@H]3CCS[C@H]32)C[C@H]1C	0
CC(C)[C@@H](N)[C@@H]1CS[C@@](S)(/C=N\[C@@H]2CNC[C@H]3CCS[C@@H]32)C[C@@H]1C	36
CC(C)[C@@H](N)[C@@H]1CS[C@@](S)(/C=N\[C@H]2CNC[C@@H]3CCS[C@@H]32)C[C@@H]1C	37